# Conformers, computed (gas phase, atoms numbered as in the SMILES, hydrogens last, from a machine-learned potential, ±0.4 kJ/mol)

## O=C1C[C@H](O)CCN1c1ccccc1

{"conformer": "1", "shape": "C3-C4-O5-H18 55°; C7-N8-C9-C10 -33°", "delta_e_kj_per_mol": 0.0}
{"conformer": "2", "shape": "C3-C4-O5-H18 58°; C7-N8-C9-C10 34°", "delta_e_kj_per_mol": 2.4}
{"conformer": "3", "shape": "C3-C4-O5-H18 177°; C7-N8-C9-C10 -32°", "delta_e_kj_per_mol": 3.3}
{"conformer": "4", "shape": "C3-C4-O5-H18 -54°; C7-N8-C9-C10 -9°", "delta_e_kj_per_mol": 17.0}

## C#C/C=C/COC

{"conformer": "1", "shape": "C3-C4-C5-O6 0°; C4-C5-O6-C7 -180°", "delta_e_kj_per_mol": 0.0}
{"conformer": "2", "shape": "C3-C4-C5-O6 -123°; C4-C5-O6-C7 69°", "delta_e_kj_per_mol": 1.6}
{"conformer": "3", "shape": "C3-C4-C5-O6 -126°; C4-C5-O6-C7 -176°", "delta_e_kj_per_mol": 3.0}
{"conformer": "4", "shape": "C3-C4-C5-O6 -121°; C4-C5-O6-C7 -76°", "delta_e_kj_per_mol": 7.6}

## C=C(NC[C@H]1CCCNC1)c1ccc(S(C)(=O)=O)c(Br)c1

{"conformer": "1", "shape": "C1-C2-N3-C4 8°; C2-N3-C4-C5 178°; N3-C4-C5-C6 169°; C1-C2-C11-C12 -37°; C13-C14-S15-C16 -113°; C4 on C5 equatorial", "delta_e_kj_per_mol": 0.0}
{"conformer": "2", "shape": "C1-C2-N3-C4 9°; C2-N3-C4-C5 -85°; N3-C4-C5-C6 169°; C1-C2-C11-C12 -39°; C13-C14-S15-C16 -112°; C4 on C5 equatorial", "delta_e_kj_per_mol": 0.1}
{"conformer": "3", "shape": "C1-C2-N3-C4 -11°; C2-N3-C4-C5 -70°; N3-C4-C5-C6 176°; C1-C2-C11-C12 -141°; C13-C14-S15-C16 -112°; C4 on C5 equatorial", "delta_e_kj_per_mol": 0.9}
{"conformer": "4", "shape": "C1-C2-N3-C4 9°; C2-N3-C4-C5 178°; N3-C4-C5-C6 60°; C1-C2-C11-C12 -37°; C13-C14-S15-C16 113°; C4 on C5 axial", "delta_e_kj_per_mol": 2.8}
{"conformer": "5", "shape": "C1-C2-N3-C4 125°; C2-N3-C4-C5 162°; N3-C4-C5-C6 60°; C1-C2-C11-C12 142°; C13-C14-S15-C16 -112°; C4 on C5 equatorial", "delta_e_kj_per_mol": 7.3}

## CC(=O)c1nnc(NO)cc1N(C)/C=N\OC(N)=O

{"conformer": "1", "shape": "C1-C2-C4-N5 9°; N6-C7-N8-O9 154°; C7-N8-O9-H24 -59°; C10-C11-N12-C13 -123°; C11-N12-C14-N15 11°; hydrogen bond O9-H···O19 1.87 Å", "delta_e_kj_per_mol": 0.0}
{"conformer": "2", "shape": "C1-C2-C4-N5 -29°; N6-C7-N8-O9 -150°; C7-N8-O9-H24 -128°; C10-C11-N12-C13 -31°; C11-N12-C14-N15 -22°", "delta_e_kj_per_mol": 5.9}
{"conformer": "3", "shape": "C1-C2-C4-N5 -29°; N6-C7-N8-O9 151°; C7-N8-O9-H24 127°; C10-C11-N12-C13 -75°; C11-N12-C14-N15 -18°", "delta_e_kj_per_mol": 7.1}
{"conformer": "4", "shape": "C1-C2-C4-N5 -14°; N6-C7-N8-O9 -153°; C7-N8-O9-H24 -124°; C10-C11-N12-C13 -107°; C11-N12-C14-N15 30°", "delta_e_kj_per_mol": 15.0}

## O=C(c1ccsc1)[C@H]1C[C@H]2CCN[C@H]2O1

{"conformer": "1", "shape": "O1-C2-C3-C4 -1°; O1-C2-C8-C9 19°", "delta_e_kj_per_mol": 0.0}
{"conformer": "2", "shape": "O1-C2-C3-C4 -2°; O1-C2-C8-C9 89°", "delta_e_kj_per_mol": 1.7}
{"conformer": "3", "shape": "O1-C2-C3-C4 2°; O1-C2-C8-C9 14°", "delta_e_kj_per_mol": 2.1}
{"conformer": "4", "shape": "O1-C2-C3-C4 179°; O1-C2-C8-C9 7°", "delta_e_kj_per_mol": 5.2}

## O=C(c1ccsc1)[C@H]1C[C@H]2CCN[C@@H]2O1

{"conformer": "1", "shape": "O1-C2-C3-C4 1°; O1-C2-C8-C9 13°", "delta_e_kj_per_mol": 0.0}
{"conformer": "2", "shape": "O1-C2-C3-C4 4°; O1-C2-C8-C9 7°", "delta_e_kj_per_mol": 0.1}
{"conformer": "3", "shape": "O1-C2-C3-C4 -178°; O1-C2-C8-C9 4°", "delta_e_kj_per_mol": 2.8}
{"conformer": "4", "shape": "O1-C2-C3-C4 4°; O1-C2-C8-C9 9°", "delta_e_kj_per_mol": 6.2}